# Skateboard cut from calcium oxide, Ca28O28, heated, 1.5 ps at each temperature, computed

| temperature (K) | bonds left from before heating | pieces | outcome |
| --- | --- | --- | --- |
| 300 | 99% | 1 | bends but holds |
| 700 | 96% | 1 | bends but holds |
| 1100 | 89% | 1 | bends but holds |
| 1600 | 88% | 1 | bends but holds |
| 2200 | 87% | 1 | bends but holds |

Relaxed (Å):
O -3.44 -7.30 -1.89
Ca -3.63 -6.79 0.17
Ca -3.47 -5.28 -2.50
O -3.80 -4.61 -0.40
Ca -3.88 -2.89 0.95
O -4.25 -0.98 1.91
Ca -3.90 2.69 -2.09
O -4.12 2.45 0.10
Ca -4.41 1.15 1.82
O -3.54 4.82 -1.91
Ca -3.60 4.66 0.36
Ca -3.21 6.95 -1.74
O -3.33 6.82 0.39
O 1.06 -8.01 -2.08
Ca -1.19 -7.34 -1.71
O -1.55 -6.67 0.32
O -1.33 -5.17 -2.40
Ca -1.30 -4.53 -0.12
O -1.77 -2.84 1.50
Ca -2.10 -0.92 2.61
O -1.86 2.30 -1.95
Ca -1.74 2.02 0.19
O -2.30 1.36 2.40
Ca -1.08 4.37 -1.91
O -1.30 4.29 0.49
O -1.05 6.77 -1.66
Ca -1.16 6.66 0.64
Ca 0.46 -2.40 1.50
O 0.12 -0.44 2.82
Ca -0.32 1.68 3.26
Ca 0.55 -4.05 -2.80
O 0.60 -3.26 -0.62
O 1.45 -2.16 -3.46
Ca 1.54 -1.29 -1.49
O 2.50 -1.68 0.92
Ca 1.99 0.33 1.75
O 1.19 4.52 -1.55
Ca 1.02 4.28 0.76
O 1.49 2.55 2.34
Ca 1.15 6.74 -1.54
O 1.08 6.61 0.71
Ca 2.95 -6.70 -1.57
O 3.41 -5.76 0.18
O 2.68 -4.79 -2.62
Ca 2.88 -3.81 -0.36
Ca 3.43 -2.92 -3.46
O 3.83 -1.92 -1.59
Ca 4.44 -0.93 0.25
O 4.10 0.95 1.27
Ca 3.32 4.46 -1.48
O 3.42 4.52 0.69
Ca 3.70 2.89 2.04
O 3.44 6.66 -1.65
Ca 3.30 6.76 0.93
Ca 4.93 8.15 -1.38
O 4.79 8.26 0.57